Relaxed molecules, calculated positions (Å). Atoms in no particular order

{"atoms": ["C", "H", "Si", "H", "H", "H", "C", "H", "C", "C", "S", "N", "H", "O", "H", "H", "O", "H"],
 "positions": [[-0.233, -0.262, -0.125], [1.357, -3.001, -1.939], [-1.662, 2.256, 0.322], [0.66, 1.708, -0.503], [1.179, -2.665, -0.185], [-2.628, 1.463, 1.107], [-0.076, 1.257, 0.167], [-1.383, 3.529, 1.014], [0.474, -0.486, 1.232], [0.75, -2.525, -1.173], [0.736, -0.773, -1.565], [0.529, 0.858, 1.456], [-1.244, -0.662, -0.205], [0.839, -1.445, 1.855], [1.072, 1.379, 2.125], [-2.205, 2.528, -1.023], [2.105, -0.254, -1.344], [-0.271, -2.904, -1.217]]}

Bonds of each atom but hydrogen, with their lengths:
C1: C7 1.555, C9 1.546, S11 1.809, H13 1.090
Si3: H6 1.476, C7 1.881, H8 1.476, H16 1.476
C7: C1 1.555, Si3 1.881, H4 1.093, N12 1.479
C9: C1 1.546, N12 1.364, O14 1.200
C10: H2 1.087, H5 1.086, S11 1.795, H18 1.090
S11: C1 1.809, C10 1.795, O17 1.481
N12: C7 1.479, C9 1.364, H15 1.007
O14: C9 1.200
O17: S11 1.481

Double bonds: C9=O14, S11=O17

SMILES: C[S@](=O)[C@H]1C(=O)N[C@@H]1[SiH3]

Atoms in the order of the SMILES: C10, S11, O17, C1, C9, O14, N12, C7, Si3

{"atoms": ["H", "O", "H", "O", "H", "H", "C", "C", "C", "O", "H", "C", "C", "H", "H", "H", "C", "H", "H", "H", "C", "C", "C", "H", "C", "C", "H", "H", "C"],
 "positions": [[-0.726, -3.313, 2.931], [2.502, 0.327, -2.038], [4.638, 1.192, -1.83], [-0.016, 0.435, -2.283], [-1.804, 2.279, -1.39], [-1.322, 1.966, 0.279], [-0.756, -2.733, 0.863], [-0.077, 1.085, -1.228], [2.333, 1.026, -0.925], [4.624, 1.759, -1.054], [3.467, 2.008, 0.587], [-1.969, -0.705, 0.337], [-2.277, -0.567, 1.691], [-0.165, -3.577, 0.533], [-2.088, -1.38, 3.666], [1.036, 2.009, 0.42], [-1.833, -1.499, 2.622], [1.591, 0.208, -2.422], [-2.878, 0.274, 2.016], [-0.957, -1.915, -1.114], [-2.408, 0.338, -0.656], [1.112, 1.437, -0.49], [-1.068, -2.585, 2.209], [3.922, 0.326, 0.273], [-1.204, -1.8, -0.066], [3.618, 1.268, -0.195], [-2.48, -0.099, -1.651], [-3.394, 0.716, -0.384], [-1.427, 1.515, -0.707]]}

Bonds of each atom but hydrogen, with their lengths:
O2: C9 1.325, H18 0.996
O4: C8 1.241
C7: H14 1.082, C23 1.390, C25 1.391
C8: O4 1.241, C22 1.443, C29 1.510
C9: O2 1.325, C22 1.360, C26 1.498
O10: H3 0.961, C26 1.411
C12: C13 1.395, C21 1.506, C25 1.395
C13: C12 1.395, C17 1.390, H19 1.084
C17: C13 1.390, H15 1.081, C23 1.391
C21: C12 1.506, H27 1.089, H28 1.090, C29 1.533
C22: C8 1.443, C9 1.360, H16 1.078
C23: H1 1.081, C7 1.390, C17 1.391
C25: C7 1.391, C12 1.395, H20 1.083
C26: C9 1.498, O10 1.411, H11 1.087, H24 1.095
C29: H5 1.092, H6 1.089, C8 1.510, C21 1.533

Double bonds: O4=C8, C9=C22
Aromatic bonds: C7:C23, C7:C25, C12:C13, C12:C25, C13:C17, C17:C23

SMILES: O=C(/C=C(\O)CO)CCc1ccccc1

Atoms in the order of the SMILES: O4, C8, C22, C9, O2, C26, O10, C29, C21, C12, C25, C7, C23, C17, C13

{"atoms": ["C", "O", "C", "H", "O", "C", "H", "H", "P", "H", "H", "H", "C", "C", "H", "O", "H", "O", "O", "H"],
 "positions": [[1.738, -1.473, -0.763], [-0.348, -1.301, 0.875], [0.409, -0.356, 0.82], [-0.268, -0.45, -3.423], [-2.335, 0.259, 1.935], [0.207, -0.42, -2.454], [0.906, 1.686, 1.275], [-2.144, 2.488, -0.241], [-1.474, 1.509, 1.534], [2.816, -1.486, -0.908], [-0.021, 0.421, -1.815], [1.227, -2.229, -2.738], [1.027, -1.396, -2.075], [0.227, 0.909, 1.614], [0.434, 0.691, 2.663], [1.499, -0.318, 0.059], [1.441, -2.367, -0.217], [-1.653, 1.685, -0.043], [-1.76, 2.712, 2.299], [-1.927, -0.563, 1.602]]}

Bonds of each atom but hydrogen, with their lengths:
C1: H10 1.088, C13 1.494, O16 1.438, H17 1.089
O2: C3 1.212
C3: O2 1.212, C14 1.505, O16 1.330
O5: P9 1.570, H20 0.976
C6: H4 1.080, H11 1.081, C13 1.330
P9: O5 1.570, C14 1.805, O18 1.597, O19 1.454
C13: C1 1.494, C6 1.330, H12 1.083
C14: C3 1.505, H7 1.086, P9 1.805, H15 1.091
O16: C1 1.438, C3 1.330
O18: H8 0.962, P9 1.597
O19: P9 1.454

Double bonds: O2=C3, C6=C13, P9=O19

SMILES: C=CCOC(=O)CP(=O)(O)O

Atoms in the order of the SMILES: C6, C13, C1, O16, C3, O2, C14, P9, O19, O5, O18

{"atoms": ["H", "H", "C", "C", "H", "C", "N", "F", "H", "C", "C", "C", "H", "H"],
 "positions": [[-1.753, 1.91, 1.027], [2.701, 0.935, 0.276], [0.555, -1.632, -0.167], [1.771, 0.395, 0.154], [-1.649, 2.131, -0.729], [-0.612, -0.879, -0.146], [0.661, 1.132, 0.176], [-2.873, 0.669, -0.09], [0.513, -2.703, -0.303], [-0.504, 0.494, 0.03], [-1.706, 1.393, 0.07], [1.773, -0.985, -0.013], [2.706, -1.529, -0.025], [-1.583, -1.334, -0.26]]}

Bonds of each atom but hydrogen, with their lengths:
C3: C6 1.389, H9 1.080, C12 1.388
C4: H2 1.082, N7 1.333, C12 1.390
C6: C3 1.389, C10 1.388, H14 1.078
N7: C4 1.333, C10 1.336
F8: C11 1.383
C10: C6 1.388, N7 1.336, C11 1.502
C11: H1 1.089, H5 1.089, F8 1.383, C10 1.502
C12: C3 1.388, C4 1.390, H13 1.080

Aromatic bonds: C3:C6, C3:C12, C4:N7, C4:C12, C6:C10, N7:C10

SMILES: FCc1ccccn1

Atoms in the order of the SMILES: F8, C11, C10, C6, C3, C12, C4, N7